Calculated reaction enthalpies from bond strengths (isolated molecules, 298.15 K, bond dissociation enthalpies in kJ/mol, ±2 kJ/mol)

C#CC(C)CCCO + O (water) → OCCCO + C#CCC (ethylacetylene): ΔH 50 kJ/mol
  broken: C-C in C#CC(C)CCCO 326, O-H in O (water) 496
  formed: C-O in OCCCO 401, C-H in C#CCC (ethylacetylene) 371